Deprotonation enthalpies (calculated, gas phase, 298.15 K, from a machine-learned potential, ±2 kJ/mol)

CCC(C)(C)C(=O)O:

ion formed: atom | deprotonation enthalpy (kJ/mol)
- CCC(C)(C)C(=O)[O-]: O | 1439.3

CC(=O)NCCN=[N+]=[N-]:

- CC(=O)[N-]CCN=[N+]=[N-]: N | 1479.2
- [CH2-]C(=O)NCCN=[N+]=[N-]: C | 1556.1

CSc1ccc(CO)o1:

- CSc1ccc(C[O-])o1: O | 1544.2

NC=CCCN:

- [NH-]C=CCCN: N | 1551.0

CC(O)C(O)C(C)(C)C:

- CC(O)C([O-])C(C)(C)C: O | 1492.6
- CC([O-])C(O)C(C)(C)C: O | 1496.2

CC(=O)CCN(C)C=O:

- CC(=O)[CH-]CN(C)C=O: C | 1479.9
- [CH2-]C(=O)CCN(C)C=O: C | 1501.0

C#CC1CC(=O)N(C)C1:

- C#CC1[CH-]C(=O)N(C)C1: C | 1548.5
- [C-]#CC1CC(=O)N(C)C1: C | 1555.0